Electron affinities of radicals, calculated (gas phase, 298.15 K, machine-learned potential, ±1.9 kJ/mol)

{"radical": "[C]#CCS(N)(=O)=O", "anion": "[C-]#CCS(N)(=O)=O", "electron_affinity_kj_per_mol": 367.9}
{"radical": "C#C[CH]S(N)(=O)=O", "anion": "C#C[CH-]S(N)(=O)=O", "electron_affinity_kj_per_mol": 231.1}
{"radical": "C#CCS([NH])(=O)=O", "anion": "C#CCS([NH-])(=O)=O", "electron_affinity_kj_per_mol": 335.8}
{"radical": "C=CC[CH]S(N)(=O)=O", "anion": "C=CC[CH-]S(N)(=O)=O", "electron_affinity_kj_per_mol": 197.4}
{"radical": "C=CCCS([NH])(=O)=O", "anion": "C=CCCS([NH-])(=O)=O", "electron_affinity_kj_per_mol": 316.2}
{"radical": "C=C[CH]S(N)(=O)=O", "anion": "C=C[CH-]S(N)(=O)=O", "electron_affinity_kj_per_mol": 192.8}
{"radical": "C=CCS([NH])(=O)=O", "anion": "C=CCS([NH-])(=O)=O", "electron_affinity_kj_per_mol": 318.0}
{"radical": "CC#C[CH]S(N)(=O)=O", "anion": "CC#C[CH-]S(N)(=O)=O", "electron_affinity_kj_per_mol": 206.2}
{"radical": "CC#CCS([NH])(=O)=O", "anion": "CC#CCS([NH-])(=O)=O", "electron_affinity_kj_per_mol": 324.3}
{"radical": "[CH2]C(=O)CS(N)(=O)=O", "anion": "[CH2-]C(=O)CS(N)(=O)=O", "electron_affinity_kj_per_mol": 277.4}
{"radical": "CC(=O)[CH]S(N)(=O)=O", "anion": "CC(=O)[CH-]S(N)(=O)=O", "electron_affinity_kj_per_mol": 310.6}
{"radical": "CC(=O)CS([NH])(=O)=O", "anion": "CC(=O)CS([NH-])(=O)=O", "electron_affinity_kj_per_mol": 350.3}
{"radical": "CC[CH]S(N)(=O)=O", "anion": "CC[CH-]S(N)(=O)=O", "electron_affinity_kj_per_mol": 184.9}
{"radical": "CCCS([NH])(=O)=O", "anion": "CCCS([NH-])(=O)=O", "electron_affinity_kj_per_mol": 306.9}
{"radical": "C[CH]S(N)(=O)=O", "anion": "C[CH-]S(N)(=O)=O", "electron_affinity_kj_per_mol": 177.2}
{"radical": "CCS([NH])(=O)=O", "anion": "CCS([NH-])(=O)=O", "electron_affinity_kj_per_mol": 306.1}
{"radical": "CN(C)[CH]S(N)(=O)=O", "anion": "CN(C)[CH-]S(N)(=O)=O", "electron_affinity_kj_per_mol": 146.7}
{"radical": "CN(C)CS([NH])(=O)=O", "anion": "CN(C)CS([NH-])(=O)=O", "electron_affinity_kj_per_mol": 317.8}